Calculated conformers (isolated molecules, atoms numbered as in the SMILES, hydrogens last, machine-learned potential, ±0.004 eV)

**CN(C)/C(=N\O)[C@]1(C)C[C@H]1NC(=O)N[C@H]1CCCC[C@H]1N**

conformer: shape | ΔE (eV)
1: C1-N2-C4-N5 39°; C4-N5-O6-H28 178°; N2-C4-C7-C8 -157°; C9-C10-N11-C12 157°; C10-N11-C12-O13 -7°; N14 on C15 axial; N21 on C20 equatorial | 0.000
2: C1-N2-C4-N5 -139°; C4-N5-O6-H28 178°; N2-C4-C7-C8 -100°; C9-C10-N11-C12 161°; C10-N11-C12-O13 -10°; N14 on C15 equatorial; N21 on C20 axial | 0.014
3: C1-N2-C4-N5 -27°; C4-N5-O6-H28 -177°; N2-C4-C7-C8 -43°; C9-C10-N11-C12 157°; C10-N11-C12-O13 -1°; N14 on C15 equatorial; N21 on C20 axial; hydrogen bond N11-H···N21 2.02 Å | 0.023
4: C1-N2-C4-N5 -82°; C4-N5-O6-H28 -11°; N2-C4-C7-C8 -52°; C9-C10-N11-C12 166°; C10-N11-C12-O13 -10°; N14 on C15 equatorial; N21 on C20 axial | 0.055
5: C1-N2-C4-N5 -83°; C4-N5-O6-H28 -11°; N2-C4-C7-C8 -59°; C9-C10-N11-C12 -83°; C10-N11-C12-O13 -162°; N14 on C15 equatorial; N21 on C20 axial | 0.152

**C#CC[C@@H]1[C@H]2[C@H](c3ccc(C)cc3)[C@@H]12**

1: C2-C3-C4-C5 36°; C5-C6-C7-C8 -126° | 0.000
2: C2-C3-C4-C5 154°; C5-C6-C7-C8 57° | 0.010

**CC(=O)NCS(=O)(=O)c1cn(CC(=O)c2onnc2O)cn1**

1: C1-C2-N4-C5 168°; C2-N4-C5-S6 -94°; N4-C5-S6-O7 173°; C5-S6-C9-C10 85°; C10-N11-C12-C13 -95°; hydrogen bond O20-H···O14 2.10 Å | 0.000
2: C1-C2-N4-C5 -16°; C2-N4-C5-S6 -113°; N4-C5-S6-O7 170°; C5-S6-C9-C10 -128°; C10-N11-C12-C13 29°; hydrogen bond O20-H···O3 1.67 Å | 0.034
3: C1-C2-N4-C5 -167°; C2-N4-C5-S6 94°; N4-C5-S6-O7 -173°; C5-S6-C9-C10 -94°; C10-N11-C12-C13 -117° | 0.249
4: C1-C2-N4-C5 171°; C2-N4-C5-S6 -110°; N4-C5-S6-O7 66°; C5-S6-C9-C10 119°; C10-N11-C12-C13 -64°; hydrogen bond O20-H···O14 2.09 Å | 0.311
5: C1-C2-N4-C5 172°; C2-N4-C5-S6 -106°; N4-C5-S6-O7 48°; C5-S6-C9-C10 -125°; C10-N11-C12-C13 94°; hydrogen bond N4-H···N22 2.26 Å | 0.337

**O=C(CC1CCC1)C[C@H](O)c1ccc(F)cc1**

1: O1-C2-C3-C4 100°; C2-C3-C4-C5 -171°; O1-C2-C8-C9 -37°; C2-C8-C9-O10 63°; C8-C9-O10-H30 -46°; hydrogen bond O10-H···O1 1.94 Å | 0.000
2: O1-C2-C3-C4 7°; C2-C3-C4-C5 74°; O1-C2-C8-C9 11°; C2-C8-C9-O10 -62°; C8-C9-O10-H30 61°; hydrogen bond O10-H···O1 2.04 Å | 0.051
3: O1-C2-C3-C4 -94°; C2-C3-C4-C5 169°; O1-C2-C8-C9 12°; C2-C8-C9-O10 -62°; C8-C9-O10-H30 60°; hydrogen bond O10-H···O1 2.03 Å | 0.060
4: O1-C2-C3-C4 94°; C2-C3-C4-C5 -169°; O1-C2-C8-C9 3°; C2-C8-C9-O10 -60°; C8-C9-O10-H30 63°; hydrogen bond O10-H···O1 2.07 Å | 0.067
5: O1-C2-C3-C4 -4°; C2-C3-C4-C5 -172°; O1-C2-C8-C9 -58°; C2-C8-C9-O10 65°; C8-C9-O10-H30 -37°; hydrogen bond O10-H···O1 1.96 Å | 0.077

**CC(=O)C[C@H](C#N)CC#N**

1: C1-C2-C4-C5 -170°; C2-C4-C5-C6 -171°; C4-C5-C8-C9 51° | 0.000
2: C1-C2-C4-C5 -175°; C2-C4-C5-C6 61°; C4-C5-C8-C9 -56° | 0.043
3: C1-C2-C4-C5 168°; C2-C4-C5-C6 -69°; C4-C5-C8-C9 -59° | 0.048
4: C1-C2-C4-C5 -179°; C2-C4-C5-C6 -166°; C4-C5-C8-C9 -176° | 0.073

**CC(=O)N[C@H]1CCC[C@H](N(C)C)[C@@H]1C**

1: C1-C2-N4-C5 178°; C2-N4-C5-C6 160°; C8-C9-N10-C11 56°; N4 on C5 axial; N10 on C9 equatorial; C14 on C13 axial | 0.000
2: C1-C2-N4-C5 -180°; C2-N4-C5-C6 156°; C8-C9-N10-C11 -35°; N4 on C5 axial; N10 on C9 equatorial; C14 on C13 axial | 0.106
3: C1-C2-N4-C5 -179°; C2-N4-C5-C6 142°; C8-C9-N10-C11 66°; N4 on C5 equatorial; N10 on C9 axial; C14 on C13 equatorial | 0.109
4: C1-C2-N4-C5 -9°; C2-N4-C5-C6 150°; C8-C9-N10-C11 56°; N4 on C5 axial; N10 on C9 equatorial; C14 on C13 axial | 0.117
5: C1-C2-N4-C5 -175°; C2-N4-C5-C6 82°; C8-C9-N10-C11 -52°; N4 on C5 equatorial; N10 on C9 axial; C14 on C13 equatorial | 0.144